Computed conformers (gas phase, atoms numbered as in the SMILES, hydrogens last, ±0.4 kJ/mol)

CC(C)[C@H]1Cc2cc[nH]c2N([C@H](C)Cl)C[C@@H]1C:

conformer: shape, ΔE (kJ/mol)
1: C1-C2-C4-C5 64°; C10-N11-C12-C13 49°, 0.0
2: C1-C2-C4-C5 152°; C10-N11-C12-C13 49°, 12.2
3: C1-C2-C4-C5 -55°; C10-N11-C12-C13 -164°, 12.9
4: C1-C2-C4-C5 12°; C10-N11-C12-C13 50°, 15.9
5: C1-C2-C4-C5 37°; C10-N11-C12-C13 -164°, 21.6

CC(C)[C@H]1Cc2cc[nH]c2N([C@@H](C)Cl)C[C@H]1C:

1: C1-C2-C4-C5 -169°; C10-N11-C12-C13 162°, 0.0
2: C1-C2-C4-C5 86°; C10-N11-C12-C13 162°, 5.1
3: C1-C2-C4-C5 -58°; C10-N11-C12-C13 162°, 8.1
4: C1-C2-C4-C5 62°; C10-N11-C12-C13 -51°, 8.8

CC(C)C1Cc2ccccc2C1:

1: C1-C2-C4-C5 -179°, 0.0
2: C1-C2-C4-C5 56°, 5.2
3: C1-C2-C4-C5 64°, 6.3
4: C1-C2-C4-C5 62°, 8.4